Computed electron affinities of radicals (gas phase, 298.15 K, machine-learned potential, ±3 kJ/mol):

radical: anion | electron affinity (kJ/mol)
C[N]c1c(C#N)c(C)nc(C[N+](=O)[O-])c1C(F)F: C[N-]c1c(C#N)c(C)nc(C[N+](=O)[O-])c1C(F)F | 339.3